## Calculated conformers (isolated molecules, atoms numbered as in the SMILES, hydrogens last, from a machine-learned potential, ±0.004 eV)

### COCN(C)c1ccc(Oc2ccnnn2)s1

conformer,shape,energy above the lowest (eV)
1,C1-O2-C3-N4 70°; O2-C3-N4-C5 72°; C3-N4-C6-C7 -138°; C8-C9-O10-C11 95°; C9-O10-C11-C12 180°,0.000
2,C1-O2-C3-N4 -68°; O2-C3-N4-C5 -72°; C3-N4-C6-C7 143°; C8-C9-O10-C11 110°; C9-O10-C11-C12 180°,0.003
3,C1-O2-C3-N4 65°; O2-C3-N4-C5 -138°; C3-N4-C6-C7 -25°; C8-C9-O10-C11 102°; C9-O10-C11-C12 -179°,0.024
4,C1-O2-C3-N4 -177°; O2-C3-N4-C5 67°; C3-N4-C6-C7 9°; C8-C9-O10-C11 94°; C9-O10-C11-C12 -179°,0.036
5,C1-O2-C3-N4 -68°; O2-C3-N4-C5 -71°; C3-N4-C6-C7 139°; C8-C9-O10-C11 -35°; C9-O10-C11-C12 -173°,0.046

### CN[C@@]1(NC(=O)NC2CCCCC2)CO[C@]1(C#N)OC(F)(F)F

conformer,shape,energy above the lowest (eV)
1,C1-N2-C3-N4 -159°; N2-C3-N4-C5 85°; C3-N4-C5-O6 -13°; N4-C5-N7-C8 171°; C5-N7-C8-C9 158°; N7 on C8 axial; hydrogen bond N4-H···O19 2.10 Å,0.000
2,C1-N2-C3-N4 43°; N2-C3-N4-C5 75°; C3-N4-C5-O6 -8°; N4-C5-N7-C8 170°; C5-N7-C8-C9 -75°,0.093
3,C1-N2-C3-N4 43°; N2-C3-N4-C5 76°; C3-N4-C5-O6 -10°; N4-C5-N7-C8 -8°; C5-N7-C8-C9 164°,0.105
4,C1-N2-C3-N4 44°; N2-C3-N4-C5 74°; C3-N4-C5-O6 -9°; N4-C5-N7-C8 169°; C5-N7-C8-C9 160°,0.113
5,C1-N2-C3-N4 45°; N2-C3-N4-C5 66°; C3-N4-C5-O6 12°; N4-C5-N7-C8 -173°; C5-N7-C8-C9 166°,0.188

### C1N[C@@H]2CC[C@@H]3CCSCC[C@@]32CO1

conformer,shape,energy above the lowest (eV)
1,C4 on C3 equatorial; C11 on C12 axial; C6 on C12 equatorial,0.000
2,C4 on C3 equatorial; C11 on C12 axial; C6 on C12 equatorial,0.052
3,C4 on C3 equatorial; C11 on C12 axial; C6 on C12 equatorial,0.153
4,differs in other angles,0.202
5,differs in other angles,0.259